Conformers, computed (isolated molecules, atoms numbered as in the SMILES, hydrogens last, ±0.004 eV)

**CC(=O)N[C@@H]1CCC=C1c1ccc([N+](=O)[O-])cc1**

conformer: shape | energy above the lowest (eV)
1: C1-C2-N4-C5 180°; C2-N4-C5-C6 -129°; C8-C9-C10-C11 148°; C12-C13-N14-O15 -179° | 0.000
2: C1-C2-N4-C5 -179°; C2-N4-C5-C6 -129°; C8-C9-C10-C11 149°; C12-C13-N14-O15 -179° | 0.000
3: C1-C2-N4-C5 -177°; C2-N4-C5-C6 -126°; C8-C9-C10-C11 176°; C12-C13-N14-O15 0° | 0.024
4: C1-C2-N4-C5 -179°; C2-N4-C5-C6 -125°; C8-C9-C10-C11 -4°; C12-C13-N14-O15 0° | 0.025
5: C1-C2-N4-C5 177°; C2-N4-C5-C6 -86°; C8-C9-C10-C11 8°; C12-C13-N14-O15 180° | 0.056

**CC(=O)OC1=CCCC1**

1: C1-C2-O4-C5 177°; C2-O4-C5-C6 123° | 0.000
2: C1-C2-O4-C5 179°; C2-O4-C5-C6 -4° | 0.002
3: C1-C2-O4-C5 176°; C2-O4-C5-C6 123° | 0.009
4: C1-C2-O4-C5 -8°; C2-O4-C5-C6 101° | 0.214
5: C1-C2-O4-C5 1°; C2-O4-C5-C6 80° | 0.226

**CC(=O)OC1=CCC[C@@H]1CF**

1: C1-C2-O4-C5 -168°; C2-O4-C5-C6 -123°; C8-C9-C10-F11 175° | 0.000
2: C1-C2-O4-C5 178°; C2-O4-C5-C6 2°; C8-C9-C10-F11 -57° | 0.010
3: C1-C2-O4-C5 178°; C2-O4-C5-C6 105°; C8-C9-C10-F11 66° | 0.033
4: C1-C2-O4-C5 -179°; C2-O4-C5-C6 10°; C8-C9-C10-F11 168° | 0.054
5: C1-C2-O4-C5 8°; C2-O4-C5-C6 -102°; C8-C9-C10-F11 69° | 0.219

**CC(=O)OC1=CCC[C@@H]1P(C)C**

1: C1-C2-O4-C5 -175°; C2-O4-C5-C6 -128°; C8-C9-P10-C11 -176° | 0.000
2: C1-C2-O4-C5 -170°; C2-O4-C5-C6 -137°; C8-C9-P10-C11 -42° | 0.012
3: C1-C2-O4-C5 -179°; C2-O4-C5-C6 11°; C8-C9-P10-C11 -63° | 0.024
4: C1-C2-O4-C5 179°; C2-O4-C5-C6 -2°; C8-C9-P10-C11 179° | 0.027
5: C1-C2-O4-C5 177°; C2-O4-C5-C6 31°; C8-C9-P10-C11 61° | 0.041